Computed reaction enthalpies from bond strengths (gas phase, 298.15 K, bond dissociation enthalpies in kJ/mol, from a machine-learned potential, ±2 kJ/mol)

CP(C)c1ccncc1 + O → CO + CPc1ccncc1; broken C-P in CP(C)c1ccncc1 295, O-H in O 496; formed C-O in CO 384, P-H in CPc1ccncc1 321; ΔH 791 - 705 = 86 kJ/mol